Computed molecules in contact (gas phase, best geometry found, against the relaxed molecules far apart, ±0.4 kJ/mol)

pair: binding energy (kJ/mol), closest contact
C#CC/C=C/P with c1cnc[nH]1: 23.0, C···H 2.54 Å